## Conformers (calculated, isolated molecules, atoms numbered as in the SMILES, hydrogens last, machine-learned potential, ±0.004 eV)

### C=C[C@H](N/C=C/COC)[Si](C)(C)C

| conformer | shape | relative energy (eV) |
| --- | --- | --- |
| 1 | C1-C2-C3-N4 14°; C2-C3-N4-C5 70°; C3-N4-C5-C6 9°; C5-C6-C7-O8 -115°; C6-C7-O8-C9 69° | 0.000 |
| 2 | C1-C2-C3-N4 -145°; C2-C3-N4-C5 75°; C3-N4-C5-C6 -11°; C5-C6-C7-O8 116°; C6-C7-O8-C9 -67° | 0.010 |
| 3 | C1-C2-C3-N4 14°; C2-C3-N4-C5 71°; C3-N4-C5-C6 9°; C5-C6-C7-O8 -112°; C6-C7-O8-C9 -175° | 0.023 |
| 4 | C1-C2-C3-N4 -136°; C2-C3-N4-C5 66°; C3-N4-C5-C6 150°; C5-C6-C7-O8 -111°; C6-C7-O8-C9 69° | 0.047 |

### C=C[C@H](N/C=C\COC)[Si](C)(C)C

| conformer | shape | relative energy (eV) |
| --- | --- | --- |
| 1 | C1-C2-C3-N4 -136°; C2-C3-N4-C5 67°; C3-N4-C5-C6 159°; C5-C6-C7-O8 -45°; C6-C7-O8-C9 -66°; hydrogen bond N4-H···O8 2.08 Å | 0.000 |
| 2 | C1-C2-C3-N4 -131°; C2-C3-N4-C5 63°; C3-N4-C5-C6 -154°; C5-C6-C7-O8 -36°; C6-C7-O8-C9 -66°; hydrogen bond N4-H···O8 2.12 Å | 0.050 |
| 3 | C1-C2-C3-N4 -136°; C2-C3-N4-C5 67°; C3-N4-C5-C6 152°; C5-C6-C7-O8 -104°; C6-C7-O8-C9 70° | 0.103 |
| 4 | C1-C2-C3-N4 -135°; C2-C3-N4-C5 160°; C3-N4-C5-C6 -162°; C5-C6-C7-O8 49°; C6-C7-O8-C9 67°; hydrogen bond N4-H···O8 2.12 Å | 0.111 |
| 5 | C1-C2-C3-N4 -133°; C2-C3-N4-C5 60°; C3-N4-C5-C6 -150°; C5-C6-C7-O8 140°; C6-C7-O8-C9 177° | 0.170 |

### C=C[C@H](N/C=C\COC)c1ccc(N)cc1

| conformer | shape | relative energy (eV) |
| --- | --- | --- |
| 1 | C1-C2-C3-N4 9°; C2-C3-N4-C5 180°; C3-N4-C5-C6 -155°; C5-C6-C7-O8 42°; C6-C7-O8-C9 66°; hydrogen bond N4-H···O8 2.10 Å | 0.000 |
| 2 | C1-C2-C3-N4 8°; C2-C3-N4-C5 77°; C3-N4-C5-C6 160°; C5-C6-C7-O8 -43°; C6-C7-O8-C9 -66°; hydrogen bond N4-H···O8 2.12 Å | 0.005 |
| 3 | C1-C2-C3-N4 11°; C2-C3-N4-C5 74°; C3-N4-C5-C6 158°; C5-C6-C7-O8 -48°; C6-C7-O8-C9 179°; hydrogen bond N4-H···O8 2.11 Å | 0.029 |
| 4 | C1-C2-C3-N4 -119°; C2-C3-N4-C5 65°; C3-N4-C5-C6 -156°; C5-C6-C7-O8 45°; C6-C7-O8-C9 -179°; hydrogen bond N4-H···O8 2.10 Å | 0.050 |
| 5 | C1-C2-C3-N4 -118°; C2-C3-N4-C5 175°; C3-N4-C5-C6 -148°; C5-C6-C7-O8 107°; C6-C7-O8-C9 -70° | 0.069 |

### C=C[C@H](N/C=C/COC)c1ccc(OC)cc1

| conformer | shape | relative energy (eV) |
| --- | --- | --- |
| 1 | C1-C2-C3-N4 -8°; C2-C3-N4-C5 176°; C3-N4-C5-C6 -21°; C5-C6-C7-O8 -117°; C6-C7-O8-C9 65° | 0.000 |
| 2 | C1-C2-C3-N4 -120°; C2-C3-N4-C5 175°; C3-N4-C5-C6 -150°; C5-C6-C7-O8 112°; C6-C7-O8-C9 -69° | 0.023 |
| 3 | C1-C2-C3-N4 -118°; C2-C3-N4-C5 177°; C3-N4-C5-C6 -146°; C5-C6-C7-O8 -119°; C6-C7-O8-C9 70° | 0.023 |
| 4 | C1-C2-C3-N4 -121°; C2-C3-N4-C5 66°; C3-N4-C5-C6 147°; C5-C6-C7-O8 -114°; C6-C7-O8-C9 69° | 0.030 |
| 5 | C1-C2-C3-N4 10°; C2-C3-N4-C5 76°; C3-N4-C5-C6 152°; C5-C6-C7-O8 -113°; C6-C7-O8-C9 69° | 0.042 |

### C=C[C@H](N/C=C/Cc1ccccc1)C(=C)C

| conformer | shape | relative energy (eV) |
| --- | --- | --- |
| 1 | C1-C2-C3-N4 -117°; C2-C3-N4-C5 167°; C3-N4-C5-C6 12°; C5-C6-C7-C8 -117°; C6-C7-C8-C9 -118° | 0.000 |
| 2 | C1-C2-C3-N4 14°; C2-C3-N4-C5 178°; C3-N4-C5-C6 -144°; C5-C6-C7-C8 -4°; C6-C7-C8-C9 -86° | 0.014 |
| 3 | C1-C2-C3-N4 14°; C2-C3-N4-C5 177°; C3-N4-C5-C6 -141°; C5-C6-C7-C8 -119°; C6-C7-C8-C9 -117° | 0.021 |
| 4 | C1-C2-C3-N4 -123°; C2-C3-N4-C5 175°; C3-N4-C5-C6 -144°; C5-C6-C7-C8 -122°; C6-C7-C8-C9 55° | 0.037 |
| 5 | C1-C2-C3-N4 -144°; C2-C3-N4-C5 76°; C3-N4-C5-C6 -13°; C5-C6-C7-C8 -120°; C6-C7-C8-C9 -116° | 0.046 |

### C=C[C@H](N/C=C\Cc1ccccc1)C(=C)C

| conformer | shape | relative energy (eV) |
| --- | --- | --- |
| 1 | C1-C2-C3-N4 10°; C2-C3-N4-C5 175°; C3-N4-C5-C6 -153°; C5-C6-C7-C8 49°; C6-C7-C8-C9 -132° | 0.000 |
| 2 | C1-C2-C3-N4 -4°; C2-C3-N4-C5 147°; C3-N4-C5-C6 152°; C5-C6-C7-C8 -54°; C6-C7-C8-C9 126° | 0.009 |
| 3 | C1-C2-C3-N4 14°; C2-C3-N4-C5 178°; C3-N4-C5-C6 -153°; C5-C6-C7-C8 -91°; C6-C7-C8-C9 40° | 0.026 |
| 4 | C1-C2-C3-N4 12°; C2-C3-N4-C5 176°; C3-N4-C5-C6 -153°; C5-C6-C7-C8 4°; C6-C7-C8-C9 -92° | 0.039 |
| 5 | C1-C2-C3-N4 15°; C2-C3-N4-C5 178°; C3-N4-C5-C6 -150°; C5-C6-C7-C8 108°; C6-C7-C8-C9 -45° | 0.057 |